Calculated proton affinities of C=C(C)c1cccc(C=NOC(C)c2cnns2)c1OC(F)(F)F (gas phase, 298.15 K, machine-learned potential, ±0.8 kcal/mol)

ion formed: atom | proton affinity (kcal/mol)
C=C(C)c1cccc(C=NOC(C)c2c[nH+]ns2)c1OC(F)(F)F: N | 219.0
C=C(C)c1cccc(C=NOC(C)c2cn[nH+]s2)c1OC(F)(F)F: N | 216.8
C=C(C)c1cccc(C=[NH+]OC(C)c2cnns2)c1OC(F)(F)F: N | 209.9
C=C(C)c1cccc(C=N[OH+]C(C)c2cnns2)c1OC(F)(F)F: O | 193.8